Conformers, computed (gas phase, atoms numbered as in the SMILES, hydrogens last, ±0.4 kJ/mol):

COC(=O)[C@@H]1Cc2cnnnc2[C@H]2CCC[C@@H](S)[C@H]21:

conformer  shape                                                                                                                   energy above the lowest (kJ/mol)
1          C1-O2-C3-O4 -5°; O2-C3-C5-C6 47°; C16-C17-S18-H35 43°; C12 on C13 equatorial; S18 on C17 equatorial; C5 on C19 axial    0.00
2          C1-O2-C3-O4 5°; O2-C3-C5-C6 -128°; C16-C17-S18-H35 -54°; C12 on C13 equatorial; S18 on C17 equatorial; C5 on C19 axial  1.68
3          C1-O2-C3-O4 3°; O2-C3-C5-C6 -136°; C16-C17-S18-H35 38°; C12 on C13 equatorial; S18 on C17 equatorial; C5 on C19 axial   2.80
4          C1-O2-C3-O4 -5°; O2-C3-C5-C6 62°; C16-C17-S18-H35 -50°; C12 on C13 equatorial; S18 on C17 equatorial; C5 on C19 axial   4.59

COC(=O)[C@@H]1Cc2conc2[C@@H]2CC[C@@](C)(SC)N[C@@H]12:

conformer  shape                                                                                                                                                                         energy above the lowest (kJ/mol)
1          C1-O2-C3-O4 0°; O2-C3-C5-C6 -82°; C14-C15-S17-C18 61°; C11 on C12 equatorial; C16 on C15 axial; S17 on C15 equatorial; C5 on C20 equatorial; hydrogen bond N19-H···O4 2.26 Å  0.00
2          C1-O2-C3-O4 4°; O2-C3-C5-C6 -133°; C14-C15-S17-C18 -178°; C11 on C12 equatorial; C16 on C15 axial; S17 on C15 equatorial; C5 on C20 equatorial                                2.52
3          C1-O2-C3-O4 0°; O2-C3-C5-C6 89°; C14-C15-S17-C18 61°; C11 on C12 equatorial; C16 on C15 axial; S17 on C15 equatorial; C5 on C20 equatorial                                    5.08
4          C1-O2-C3-O4 -4°; O2-C3-C5-C6 59°; C14-C15-S17-C18 -178°; C11 on C12 equatorial; C16 on C15 axial; S17 on C15 equatorial; C5 on C20 equatorial                                 5.41

COC(=O)[C@@H]1Cc2conc2[C@@H]2CC[C@](C)(SC)N[C@H]12:

conformer  shape                                                                                                                                                                       energy above the lowest (kJ/mol)
1          C1-O2-C3-O4 1°; O2-C3-C5-C6 -143°; C14-C15-S17-C18 -60°; C11 on C12 axial; C16 on C15 axial; S17 on C15 equatorial; C5 on C20 equatorial                                    0.00
2          C1-O2-C3-O4 0°; O2-C3-C5-C6 50°; C14-C15-S17-C18 -60°; C11 on C12 axial; C16 on C15 axial; S17 on C15 equatorial; C5 on C20 equatorial                                      4.49
3          C1-O2-C3-O4 -1°; O2-C3-C5-C6 -72°; C14-C15-S17-C18 -174°; C11 on C12 axial; C16 on C15 axial; S17 on C15 equatorial; C5 on C20 equatorial; hydrogen bond N19-H···O4 2.19 Å  9.93
4          C1-O2-C3-O4 0°; O2-C3-C5-C6 9°; C14-C15-S17-C18 77°; C11 on C12 axial; C16 on C15 axial; S17 on C15 equatorial; C5 on C20 equatorial                                        16.54
5          C1-O2-C3-O4 0°; O2-C3-C5-C6 55°; C14-C15-S17-C18 -176°; C11 on C12 axial; C16 on C15 axial; S17 on C15 equatorial; C5 on C20 equatorial                                     17.80

COC(=O)[C@@H]1Cc2sccc2[C@H]1F:

conformer  shape                              energy above the lowest (kJ/mol)
1          C1-O2-C3-O4 0°; O2-C3-C5-C6 -179°  0.00
2          C1-O2-C3-O4 0°; O2-C3-C5-C6 -75°   0.30
3          C1-O2-C3-O4 1°; O2-C3-C5-C6 69°    5.38

COC(=O)[C@@H]1N(C(=O)c2cscn2)C[C@@H](F)CC[C@@]1(F)OC:

conformer  shape                                                                                         energy above the lowest (kJ/mol)
1          C1-O2-C3-O4 1°; O2-C3-C5-N6 -115°; C5-N6-C7-O8 4°; N6-C7-C9-C10 -147°; C18-C19-O21-C22 -173°  0.00
2          C1-O2-C3-O4 4°; O2-C3-C5-N6 -163°; C5-N6-C7-O8 7°; N6-C7-C9-C10 -160°; C18-C19-O21-C22 53°    8.47
3          C1-O2-C3-O4 0°; O2-C3-C5-N6 9°; C5-N6-C7-O8 6°; N6-C7-C9-C10 -156°; C18-C19-O21-C22 -75°      8.85
4          C1-O2-C3-O4 5°; O2-C3-C5-N6 36°; C5-N6-C7-O8 8°; N6-C7-C9-C10 -150°; C18-C19-O21-C22 -177°    9.43

COC(=O)[C@@H]1N(C(=O)c2cscn2)C[C@@H](F)CC[C@]1(F)OC:

conformer  shape                                                                                        energy above the lowest (kJ/mol)
1          C1-O2-C3-O4 5°; O2-C3-C5-N6 43°; C5-N6-C7-O8 4°; N6-C7-C9-C10 -156°; C18-C19-O21-C22 171°    0.00
2          C1-O2-C3-O4 -1°; O2-C3-C5-N6 -81°; C5-N6-C7-O8 161°; N6-C7-C9-C10 158°; C18-C19-O21-C22 48°  3.51
3          C1-O2-C3-O4 -4°; O2-C3-C5-N6 -139°; C5-N6-C7-O8 -6°; N6-C7-C9-C10 150°; C18-C19-O21-C22 55°  6.21
4          C1-O2-C3-O4 1°; O2-C3-C5-N6 -34°; C5-N6-C7-O8 4°; N6-C7-C9-C10 -148°; C18-C19-O21-C22 -180°  9.17